Conformers, computed (isolated molecules, atoms numbered as in the SMILES, hydrogens last, ±0.4 kJ/mol)

C=C[C@H](OC=N)c1cccs1:

{"conformer": "1", "shape": "C1-C2-C3-O4 1°; C2-C3-O4-C5 153°; C3-O4-C5-N6 -2°; C2-C3-C7-C8 -140°", "delta_e_kj_per_mol": 0.00}
{"conformer": "2", "shape": "C1-C2-C3-O4 3°; C2-C3-O4-C5 150°; C3-O4-C5-N6 0°; C2-C3-C7-C8 26°", "delta_e_kj_per_mol": 1.47}
{"conformer": "3", "shape": "C1-C2-C3-O4 136°; C2-C3-O4-C5 154°; C3-O4-C5-N6 -3°; C2-C3-C7-C8 -112°", "delta_e_kj_per_mol": 2.58}
{"conformer": "4", "shape": "C1-C2-C3-O4 -124°; C2-C3-O4-C5 156°; C3-O4-C5-N6 -3°; C2-C3-C7-C8 -123°", "delta_e_kj_per_mol": 3.07}
{"conformer": "5", "shape": "C1-C2-C3-O4 -117°; C2-C3-O4-C5 86°; C3-O4-C5-N6 3°; C2-C3-C7-C8 78°", "delta_e_kj_per_mol": 6.82}

N#CC[P@H]CC(F)(F)F:

{"conformer": "1", "shape": "C2-C3-P4-C5 -61°; C3-P4-C5-C6 -60°; P4-C5-C6-F7 -175°", "delta_e_kj_per_mol": 0.00}
{"conformer": "2", "shape": "C2-C3-P4-C5 47°; C3-P4-C5-C6 -177°; P4-C5-C6-F7 57°", "delta_e_kj_per_mol": 0.27}
{"conformer": "3", "shape": "C2-C3-P4-C5 160°; C3-P4-C5-C6 85°; P4-C5-C6-F7 -178°", "delta_e_kj_per_mol": 5.11}
{"conformer": "4", "shape": "C2-C3-P4-C5 -67°; C3-P4-C5-C6 -175°; P4-C5-C6-F7 -61°", "delta_e_kj_per_mol": 5.12}
{"conformer": "5", "shape": "C2-C3-P4-C5 167°; C3-P4-C5-C6 -179°; P4-C5-C6-F7 178°", "delta_e_kj_per_mol": 8.89}

C/N=C(/C[Si](C)(C)C)c1ccc([N+](=O)[O-])cc1:

{"conformer": "1", "shape": "N2-C3-C4-Si5 103°; C3-C4-Si5-C6 -163°; N2-C3-C9-C10 -59°; C11-C12-N13-O14 0°", "delta_e_kj_per_mol": 0.00}
{"conformer": "2", "shape": "N2-C3-C4-Si5 -101°; C3-C4-Si5-C6 46°; N2-C3-C9-C10 -124°; C11-C12-N13-O14 179°", "delta_e_kj_per_mol": 0.06}
{"conformer": "3", "shape": "N2-C3-C4-Si5 -99°; C3-C4-Si5-C6 -77°; N2-C3-C9-C10 60°; C11-C12-N13-O14 0°", "delta_e_kj_per_mol": 0.20}
{"conformer": "4", "shape": "N2-C3-C4-Si5 -93°; C3-C4-Si5-C6 172°; N2-C3-C9-C10 59°; C11-C12-N13-O14 -178°", "delta_e_kj_per_mol": 0.74}
{"conformer": "5", "shape": "N2-C3-C4-Si5 -88°; C3-C4-Si5-C6 -176°; N2-C3-C9-C10 -122°; C11-C12-N13-O14 179°", "delta_e_kj_per_mol": 1.21}

C/N=C(\C[Si](C)(C)C)c1ccc([N+](=O)[O-])cc1:

{"conformer": "1", "shape": "N2-C3-C4-Si5 -98°; C3-C4-Si5-C6 -67°; N2-C3-C9-C10 26°; C11-C12-N13-O14 -180°", "delta_e_kj_per_mol": 0.00}
{"conformer": "2", "shape": "N2-C3-C4-Si5 -97°; C3-C4-Si5-C6 54°; N2-C3-C9-C10 15°; C11-C12-N13-O14 -1°", "delta_e_kj_per_mol": 0.28}
{"conformer": "3", "shape": "N2-C3-C4-Si5 -92°; C3-C4-Si5-C6 178°; N2-C3-C9-C10 -172°; C11-C12-N13-O14 -1°", "delta_e_kj_per_mol": 1.37}
{"conformer": "4", "shape": "N2-C3-C4-Si5 -98°; C3-C4-Si5-C6 29°; N2-C3-C9-C10 -165°; C11-C12-N13-O14 0°", "delta_e_kj_per_mol": 1.46}
{"conformer": "5", "shape": "N2-C3-C4-Si5 90°; C3-C4-Si5-C6 -127°; N2-C3-C9-C10 -173°; C11-C12-N13-O14 2°", "delta_e_kj_per_mol": 2.13}

C#CCC[C@H](CC=O)C(C)C:

{"conformer": "1", "shape": "C2-C3-C4-C5 -57°; C3-C4-C5-C6 -60°; C4-C5-C6-C7 85°; C5-C6-C7-O8 -128°; C4-C5-C9-C10 -163°", "delta_e_kj_per_mol": 0.00}
{"conformer": "2", "shape": "C2-C3-C4-C5 80°; C3-C4-C5-C6 -60°; C4-C5-C6-C7 87°; C5-C6-C7-O8 16°; C4-C5-C9-C10 -164°", "delta_e_kj_per_mol": 0.44}
{"conformer": "3", "shape": "C2-C3-C4-C5 179°; C3-C4-C5-C6 -76°; C4-C5-C6-C7 160°; C5-C6-C7-O8 -5°; C4-C5-C9-C10 -75°", "delta_e_kj_per_mol": 0.93}
{"conformer": "4", "shape": "C2-C3-C4-C5 -86°; C3-C4-C5-C6 -174°; C4-C5-C6-C7 73°; C5-C6-C7-O8 5°; C4-C5-C9-C10 67°", "delta_e_kj_per_mol": 2.03}
{"conformer": "5", "shape": "C2-C3-C4-C5 55°; C3-C4-C5-C6 180°; C4-C5-C6-C7 153°; C5-C6-C7-O8 139°; C4-C5-C9-C10 -177°", "delta_e_kj_per_mol": 2.08}

CC(=O)N[C@H]1COC(=O)[C@H]1C=O:

{"conformer": "1", "shape": "C1-C2-N4-C5 -178°; C2-N4-C5-C6 104°; C8-C10-C11-O12 110°; hydrogen bond N4-H···O12 2.14 Å", "delta_e_kj_per_mol": 0.00}
{"conformer": "2", "shape": "C1-C2-N4-C5 169°; C2-N4-C5-C6 71°; C8-C10-C11-O12 129°; hydrogen bond N4-H···O12 2.07 Å", "delta_e_kj_per_mol": 0.54}
{"conformer": "3", "shape": "C1-C2-N4-C5 173°; C2-N4-C5-C6 70°; C8-C10-C11-O12 129°; hydrogen bond N4-H···O12 2.06 Å", "delta_e_kj_per_mol": 0.59}
{"conformer": "4", "shape": "C1-C2-N4-C5 177°; C2-N4-C5-C6 115°; C8-C10-C11-O12 109°; hydrogen bond N4-H···O12 2.16 Å", "delta_e_kj_per_mol": 0.81}
{"conformer": "5", "shape": "C1-C2-N4-C5 -172°; C2-N4-C5-C6 -68°; C8-C10-C11-O12 169°", "delta_e_kj_per_mol": 3.29}